## Computed tautomeric equilibria (isolated molecules, 298.15 K, ±3 kJ/mol)

| tautomer A | tautomer B | ΔH (A to B) (kJ/mol) | ΔG (A to B) (kJ/mol) | B at equilibrium (%) |
| --- | --- | --- | --- | --- |
| COCC(C(=O)NCC(C)=O)S(C)(=O)=O | C=C(O)CN=C(O)C(COC)S(C)(=O)=O | 121 | 125 | <1 |
| COCC(C(=O)NCC(C)=O)S(C)(=O)=O | C=C(O)CNC(O)=C(COC)S(C)(=O)=O | 104 | 107 | <1 |
| COCC(C(=O)NCC(C)=O)S(C)(=O)=O | COCC(C(O)=NC=C(C)O)S(C)(=O)=O | 81 | 80 | <1 |
| COCC(C(=O)NCC(C)=O)S(C)(=O)=O | C=C(O)CNC(=O)C(COC)S(C)(=O)=O | 62 | 66 | <1 |
| COCC(C(=O)NCN(C)C)C(F)(F)F | COCC(C(O)=NCN(C)C)C(F)(F)F | 43 | 46 | <1 |
| COCC(C(=O)NCN(C)C)C(F)(F)F | COCC(=C(O)NCN(C)C)C(F)(F)F | 72 | 76 | <1 |
| COCC(Cc1ccccc1)C(=O)NCCl | COCC(Cc1ccccc1)=C(O)NCCl | 84 | 86 | <1 |
| COCC(Cc1ccccc1)C(=O)NCCl | COCC(Cc1ccccc1)C(O)=NCCl | 64 | 64 | <1 |
| COCNC(=O)C(C)CN | COCNC(O)=C(C)CN | 100 | 101 | <1 |
| COCNC(=O)C(C)CN | COCN=C(O)C(C)CN | 52 | 53 | <1 |
| COCNC(=O)C(CCN)c1ccccc1 | COCN=C(O)C(CCN)c1ccccc1 | 63 | 59 | <1 |
| COCNC(=O)C(CCN)c1ccccc1 | COCNC(O)=C(CCN)c1ccccc1 | 83 | 83 | <1 |
| COCNC(=O)C(CF)C(C)=O | C=C(O)C(CF)C(=O)NCOC | 38 | 41 | <1 |
| COCNC(=O)C(CF)C(C)=O | C=C(O)C(CF)C(O)=NCOC | 108 | 110 | <1 |
| COCNC(=O)C(CF)C(C)=O | COCNC(O)=C(CF)C(C)=O | 18 | 19 | <1 |
| COCNC(=O)C(CF)C(C)=O | COCNC(=O)C(CF)=C(C)O | 37 | 39 | <1 |
| CS(=O)(=O)C(CC1CC1)C(=O)NCCN | CS(=O)(=O)C(CC1CC1)C(O)=NCCN | 71 | 75 | <1 |
| CS(=O)(=O)C(CC1CC1)C(=O)NCCN | CS(=O)(=O)C(CC1CC1)=C(O)NCCN | 74 | 79 | <1 |
| CS(=O)(=O)C(CF)C(=O)NCC(N)=O | CS(=O)(=O)C(CF)C(O)=NC=C(N)O | 124 | 124 | <1 |
| CS(=O)(=O)C(CF)C(=O)NCC(N)=O | CS(=O)(=O)C(CF)=C(O)NCC(N)=O | 55 | 57 | <1 |
| CS(=O)(=O)C(CF)C(=O)NCC(N)=O | CS(=O)(=O)C(CF)=C(O)NCC(=N)O | 97 | 98 | <1 |
| CS(=O)(=O)C(CF)C(=O)NCC(N)=O | CS(=O)(=O)C(CF)C(=O)NC=C(N)O | 83 | 86 | <1 |
| CS(=O)(=O)C(CF)C(=O)NCO | CS(=O)(=O)C(CF)=C(O)NCO | 42 | 43 | <1 |
| CS(=O)(=O)C(CF)C(=O)NCO | CS(=O)(=O)C(CF)C(O)=NCO | 64 | 64 | <1 |
| CS(=O)(=O)CC(CO)C(=O)NCCN | CS(=O)(=O)CC(CO)C(O)=NCCN | 58 | 61 | <1 |
| CS(=O)(=O)CC(CO)C(=O)NCCN | CS(=O)(=O)CC(CO)=C(O)NCCN | 80 | 81 | <1 |
| CS(=O)(=O)CCC(=O)NCS | CS(=O)(=O)CCC(O)=NCS | 52 | 56 | <1 |
| CS(=O)(=O)CCC(=O)NCS | CS(=O)(=O)CC=C(O)NCS | 80 | 82 | <1 |
| CS(=O)(=O)CCC(=O)NCS(C)(=O)=O | CS(=O)(=O)CCC(O)=NCS(C)(=O)=O | 61 | 59 | <1 |
| CS(=O)(=O)CCC(=O)NCS(C)(=O)=O | CS(=O)(=O)CC=C(O)NCS(C)(=O)=O | 90 | 88 | <1 |